## Reaction enthalpies from bond strengths (computed, gas phase, 298.15 K, bond dissociation enthalpies in kcal/mol, machine-learned potential, ±0.5 kcal/mol)

N#CC(=O)CCC(=O)C(=O)O + hydrogen chloride (Cl) → O=C(O)Cl + N#CC(=O)CCC=O: ΔH 10.0 kcal/mol
  broken: C-C in N#CC(=O)CCC(=O)C(=O)O 81.8, Cl-H in hydrogen chloride (Cl) 103.0
  formed: C-Cl in O=C(O)Cl 84.1, C-H in N#CC(=O)CCC=O 90.7